Isomers of C7H8N2O4, computed (isolated molecules, 298.15 K, machine-learned potential, ±0.02 eV)

isomer,enthalpy above the lowest of these (eV)
O=[N+]([O-])CC(O)(O)c1ccncc1,4.174
O=C(O)CNC(=O)Nc1ccco1,1.095
CC(=O)ONC(=O)Nc1ccco1,2.860
CCOc1nc([N+](=O)[O-])ccc1O,4.338
O=C1NC(=O)[C@H](C2CC2)[C@H]1[N+](=O)[O-],4.300
COC(=O)c1cc(OC(C)=O)[nH]n1,1.804
COC(=O)c1cc(CC(=O)O)[nH]n1,1.257
CC(=O)CN1C(=O)CC(=O)NC1=O,0.000